Geometry and vibrations, calculated (gas phase, Å, at the energy minimum):

C=C(C)CN=C=O, C5H7NO

14
C=C(C)CN=C=O
C -1.2885 -0.7058 -1.0481
C -0.3989 -0.4593 -0.0858
C -0.7868 -0.0942 1.3145
C 1.0738 -0.5501 -0.3745
N 1.7723 0.7023 -0.1420
C 1.4847 1.8618 -0.2916
O 1.3283 3.0191 -0.3777
H -2.3509 -0.6621 -0.8529
H -0.9752 -0.9620 -2.0509
H -0.3704 -0.8084 2.0268
H -0.3993 0.8884 1.5855
H -1.8679 -0.0792 1.4282
H 1.5392 -1.2918 0.2740
H 1.2396 -0.8587 -1.4056

Vibrational wavenumbers, cm⁻¹: 22, 59, 135, 181, 277, 382, 420, 541, 594, 666, 722, 835, 901, 931, 966, 998, 1057, 1079, 1263, 1319, 1372, 1420, 1454, 1460, 1488, 1500, 1516, 1709, 2318, 3035, 3059, 3097, 3104, 3135, 3146, 3236
Zero-point energy: 3.062 eV
Entropy at 298.15 K (vibrations below 60 cm^-1 counted as 60): 366.3 J/(mol K)
Rotational constants (GHz): 4.506, 1.648, 1.571

CC(=O)CN=C=O, C4H5NO2

12
CC(=O)CN=C=O
C -1.2069 0.4032 1.3500
C -0.3849 0.3783 0.0919
O -0.5391 1.1594 -0.8152
C 0.6739 -0.7092 0.0109
N 1.3928 -0.7238 -1.2211
C 1.3228 -0.0076 -2.1978
O 1.4106 0.5566 -3.2143
H -1.8387 1.2850 1.3566
H -0.5624 0.3975 2.2284
H -1.8287 -0.4911 1.3961
H 0.1928 -1.6765 0.1711
H 1.3679 -0.5719 0.8434

Vibrational wavenumbers, cm⁻¹: 22, 64, 120, 124, 301, 400, 460, 587, 600, 683, 825, 858, 940, 996, 1085, 1207, 1274, 1381, 1403, 1465, 1475, 1487, 1493, 1793, 2308, 3040, 3050, 3073, 3120, 3170
Zero-point energy: 2.405 eV
Entropy at 298.15 K (vibrations below 60 cm^-1 counted as 60): 364.9 J/(mol K)
Rotational constants (GHz): 6.785, 1.718, 1.394

CC(=O)OCN=C=O, C4H5NO3

13
CC(=O)OCN=C=O
C -0.6533 -2.1057 0.0454
C -0.0101 -0.7908 -0.2616
O 0.1252 -0.3060 -1.3545
O 0.4084 -0.1757 0.8698
C 1.0207 1.0932 0.6573
N 0.0559 2.1155 0.3800
C -0.5510 2.3622 -0.6418
O -1.2068 2.7260 -1.5309
H -0.8991 -2.6102 -0.8816
H -1.5572 -1.9332 0.6262
H 0.0162 -2.7153 0.6472
H 1.7433 1.0131 -0.1507
H 1.5078 1.3268 1.5952

Vibrational wavenumbers, cm⁻¹: 47, 64, 86, 122, 206, 312, 385, 505, 605, 618, 651, 698, 849, 941, 1000, 1066, 1075, 1132, 1265, 1326, 1408, 1440, 1469, 1480, 1487, 1518, 1804, 2307, 3069, 3098, 3145, 3182, 3185
Zero-point energy: 2.575 eV
Entropy at 298.15 K (vibrations below 60 cm^-1 counted as 60): 382.5 J/(mol K)
Rotational constants (GHz): 3.797, 1.472, 1.184